Relaxed molecules, computed positions (bohr). Atoms in no particular order

30
C9H19OP
O 4.790 6.006 -1.588
H -4.856 -4.015 -2.751
H 4.658 5.408 -3.294
H -1.940 -0.529 1.561
P -1.308 -4.801 0.078
H -2.891 0.374 -2.643
H 3.426 -1.602 -0.186
H 1.887 2.426 3.583
H -0.483 -1.549 -3.861
H -2.934 -4.115 4.384
H -0.009 3.395 -4.185
C -1.699 -5.488 3.462
H 0.130 -5.488 4.403
H -5.511 -6.491 -0.629
C 1.061 3.585 -0.234
H 2.445 -1.948 2.950
C -0.593 -1.389 0.239
H 4.508 2.370 1.549
C 2.498 1.935 1.675
C 0.777 2.165 -2.726
C -0.919 -0.166 -2.387
H -0.843 3.960 0.487
H 2.531 7.065 1.270
C 2.312 6.151 -0.564
H 2.646 1.569 -3.377
H -5.702 -3.312 0.420
H -2.515 -7.366 3.677
C 2.079 -0.899 1.213
H 1.120 7.365 -1.741
C -4.666 -4.620 -0.794

Bonds of each atom but hydrogen, with their lengths:
O1: H3 1.813, C24 2.685
P5: C12 3.475, C17 3.490, C30 3.474
C12: P5 3.475, H10 2.064, H13 2.057, H27 2.059
C15: C19 2.904, C20 2.882, H22 2.070, C24 2.874
C17: H4 2.074, P5 3.490, C21 2.915, C28 2.886
C19: H8 2.063, C15 2.904, H18 2.060, C28 2.902
C20: H11 2.064, C15 2.882, C21 2.903, H25 2.067
C21: H6 2.061, H9 2.068, C17 2.915, C20 2.903
C24: O1 2.685, C15 2.874, H23 2.061, H29 2.069
C28: H7 2.065, H16 2.062, C17 2.886, C19 2.902
C30: H2 2.057, P5 3.474, H14 2.060, H26 2.063

C15 [C@@H]: H22, C24, C20 clockwise seen from C19

SMILES: CP(C)[C@H]1CC[C@@H](CO)CC1

Atoms in the order of the SMILES: C12, P5, C30, C17, C28, C19, C15, C24, O1, C20, C21

---

17
C5H10O2
C -0.691 -1.182 -5.080
C 0.401 0.179 -0.705
C -1.016 -0.657 1.645
C -1.231 0.151 -3.013
H 2.156 3.276 -1.723
H -2.660 0.558 1.921
O 1.307 2.691 -0.230
H 2.017 -1.083 -1.003
H -0.366 -1.631 5.533
H -2.914 1.316 -2.933
H 1.581 2.844 3.528
H -1.696 -2.577 1.316
H -1.910 -1.165 -6.715
C 0.599 -0.619 4.024
O 1.050 1.846 4.950
H 0.991 -2.342 -5.174
H 2.386 -1.604 3.659

Bonds of each atom but hydrogen, with their lengths:
C1: C4 2.518, H13 2.039, H16 2.045
C2: C3 2.869, C4 2.827, O7 2.712, H8 2.072
C3: C2 2.869, H6 2.063, H12 2.063, C14 2.876
C4: C1 2.518, C2 2.827, H10 2.048
O7: C2 2.712, H5 1.814
C14: C3 2.876, H9 2.057, O15 2.672, H17 2.073
O15: H11 1.817, C14 2.672

Double bond: C1=C4

C2 [C@@H]: H8, O7, C3 clockwise seen from C4

SMILES: C=C[C@@H](O)CCO

Atoms in the order of the SMILES: C1, C4, C2, O7, C3, C14, O15

---

27
C12H13NSi
H -5.489 5.261 0.832
C -3.284 1.951 -0.570
C 4.617 -5.567 5.642
Si -2.462 2.901 -5.828
H -2.473 6.069 -0.623
H 1.690 -0.146 -4.327
C -2.277 2.775 1.951
C 3.572 -4.173 3.565
H -0.254 2.962 2.130
N 5.452 -6.691 7.324
H 5.376 -0.802 -1.557
H -2.369 5.687 -5.668
H -5.074 2.171 -6.489
C 0.529 -0.013 -2.639
C 0.955 -4.000 3.283
H -2.078 -2.538 1.058
C -3.620 4.650 0.295
C 4.138 -1.685 -0.191
C 5.171 -3.015 1.815
H 7.193 -3.171 2.034
C -0.054 -2.643 1.283
H -3.231 2.114 3.630
C -1.574 1.422 -2.754
H -0.268 -4.934 4.624
C 1.520 -1.445 -0.470
H -0.707 2.028 -7.814
H -4.997 0.830 -0.531

Bonds of each atom but hydrogen, with their lengths:
C2: C7 2.837, C17 2.854, C23 2.824, H27 2.048
C3: C8 2.711, N10 2.189
Si4: H12 2.792, H13 2.791, C23 3.525, H26 2.790
C7: C2 2.837, H9 2.039, C17 2.839, H22 2.041
C8: C3 2.711, C15 2.638, C19 2.638
N10: C3 2.189
C14: H6 2.053, C23 2.549, C25 2.782
C15: C8 2.638, C21 2.619, H24 2.041
C17: H1 2.038, C2 2.854, H5 2.043, C7 2.839
C18: H11 2.044, C19 2.619, C25 2.644
C19: C8 2.638, C18 2.619, H20 2.040
C21: C15 2.619, H16 2.039, C25 2.643
C23: C2 2.824, Si4 3.525, C14 2.549
C25: C14 2.782, C18 2.644, C21 2.643

Double bond: C14=C23
Triple bond: C3#N10
Aromatic bonds: C8:C15, C8:C19, C15:C21, C18:C19, C18:C25, C21:C25

C14=C23 E: C25 and Si4 on opposite sides

SMILES: N#Cc1ccc(/C=C(/[SiH3])C2CC2)cc1

Atoms in the order of the SMILES: N10, C3, C8, C15, C21, C25, C14, C23, Si4, C2, C7, C17, C18, C19

---

29
C12H12BrF3O
C 3.549 1.502 5.486
C 4.698 2.132 7.996
O -3.620 -4.286 -3.005
C 2.160 -1.542 2.422
C -2.327 0.734 -1.971
H -5.623 -5.655 -7.111
H -5.525 0.903 -4.479
Br 2.459 1.091 -4.512
C 0.362 -0.255 -1.742
F 7.177 2.623 7.790
C 1.959 2.896 1.467
H 1.526 4.410 0.164
H -3.702 -3.372 -8.654
H 0.402 -2.282 -2.036
C 3.161 -0.996 4.791
H -2.318 2.785 -1.772
H 3.260 5.395 4.377
C 2.951 3.454 3.823
H -3.364 -0.041 -0.363
H 1.838 -3.487 1.880
C 1.550 0.390 0.747
H -6.774 -2.544 -7.720
F 4.458 0.247 9.658
F 3.636 4.185 9.023
C -5.130 -3.667 -7.198
C -4.090 -2.810 -4.693
H 3.626 -2.503 6.086
C -3.665 0.005 -4.401
H -2.638 0.689 -6.054

Bonds of each atom but hydrogen, with their lengths:
C1: C2 2.831, C15 2.622, C18 2.633
C2: C1 2.831, F10 2.536, F23 2.524, F24 2.529
O3: C26 2.291
C4: C15 2.629, H20 2.045, C21 2.629
C5: C9 2.874, H16 2.061, H19 2.064, C28 2.868
Br8: C9 3.726
C9: C5 2.874, Br8 3.726, H14 2.049, C21 2.832
F10: C2 2.536
C11: H12 2.044, C18 2.617, C21 2.639
C15: C1 2.622, C4 2.629, H27 2.041
C18: C1 2.633, C11 2.617, H17 2.042
C21: C4 2.629, C9 2.832, C11 2.639
F23: C2 2.524
F24: C2 2.529
C25: H6 2.050, H13 2.061, H22 2.058, C26 2.844
C26: O3 2.291, C25 2.844, C28 2.862
C28: C5 2.868, H7 2.067, C26 2.862, H29 2.063

Double bond: O3=C26
Aromatic bonds: C1:C15, C1:C18, C4:C15, C4:C21, C11:C18, C11:C21

C9 [C@@H]: H14, Br8, C21 clockwise seen from C5

SMILES: CC(=O)CC[C@@H](Br)c1ccc(C(F)(F)F)cc1

Atoms in the order of the SMILES: C25, C26, O3, C28, C5, C9, Br8, C21, C11, C18, C1, C2, F24, F10, F23, C15, C4

---

16
C6H7BrO2
C -0.099 1.110 2.862
C 1.477 -1.763 -5.136
C -0.065 -1.398 1.539
H 1.753 -3.371 -6.375
H 0.919 1.005 4.657
O -4.624 0.691 3.306
H -1.202 -2.900 2.340
H 0.826 2.564 1.742
C 2.562 -2.183 -2.574
H -4.507 4.755 4.703
H 4.507 -2.809 -2.461
C -2.747 1.957 3.476
Br 3.214 1.034 -6.828
H -0.503 -1.243 -5.059
C 1.254 -1.811 -0.506
O -2.768 4.362 4.313

Bonds of each atom but hydrogen, with their lengths:
C1: C3 2.836, H5 2.066, H8 2.055, C12 2.847
C2: H4 2.049, C9 2.814, Br13 3.702, H14 2.049
C3: C1 2.836, H7 2.047, C15 2.468
O6: C12 2.270
C9: C2 2.814, H11 2.046, C15 2.475
C12: C1 2.847, O6 2.270, O16 2.547
Br13: C2 3.702
C15: C3 2.468, C9 2.475
O16: H10 1.825, C12 2.547

Double bonds: C3=C15, O6=C12, C9=C15

SMILES: O=C(O)CC=C=CCBr

Atoms in the order of the SMILES: O6, C12, O16, C1, C3, C15, C9, C2, Br13

---

19
C5H9FN2O2
C 1.236 -1.460 3.331
C 2.667 -1.116 5.778
H -3.642 2.738 -3.261
H -4.259 0.977 -6.008
H 1.709 0.194 7.040
C 1.026 1.023 1.977
H 0.193 1.163 -6.920
H 2.179 -2.829 2.119
O -0.260 1.086 -0.268
O 1.902 2.974 2.719
F 2.813 -3.443 6.976
N -0.614 2.421 -5.729
H 0.676 2.845 -4.387
C -2.857 1.338 -4.548
N -1.165 -1.317 -1.050
H 4.582 -0.446 5.449
H -3.130 -2.859 -3.800
H -0.647 -2.215 3.685
C -2.406 -1.074 -3.103

Bonds of each atom but hydrogen, with their lengths:
C1: C2 2.856, C6 2.836, H8 2.057, H18 2.059
C2: C1 2.856, H5 2.056, F11 2.621, H16 2.055
C6: C1 2.836, O9 2.588, O10 2.264
O9: C6 2.588, N15 2.684
O10: C6 2.264
F11: C2 2.621
N12: H7 1.911, H13 1.909, C14 2.757
C14: H3 2.057, H4 2.056, N12 2.757, C19 2.848
N15: O9 2.684, C19 2.411
C19: C14 2.848, N15 2.411, H17 2.048

Double bonds: C6=O10, N15=C19

C19=N15 Z: C14 and O9 on the same side

SMILES: NC/C=N\OC(=O)CCF

Atoms in the order of the SMILES: N12, C14, C19, N15, O9, C6, O10, C1, C2, F11

---

27
C7H13O6P
H 0.129 2.848 3.596
H 4.512 -6.166 -0.755
H 3.562 3.962 0.471
O 3.784 -5.935 0.891
C 2.034 0.320 1.146
C -2.452 1.924 0.636
C -3.615 -0.255 -0.843
H -0.953 -0.258 3.845
H -2.945 4.439 -2.530
C -0.361 1.173 2.493
H -1.968 -5.395 -1.560
O -4.103 -2.426 0.430
P 1.136 -4.592 0.836
C -1.484 3.965 -1.165
O -0.049 -4.520 3.324
O -4.232 -0.111 -3.018
H 3.483 -0.167 2.527
H 0.474 1.546 -3.772
H -4.027 2.685 1.740
H 1.615 4.655 -3.715
H 4.637 1.640 -1.654
H -3.244 -2.513 2.047
C 2.973 2.337 -0.661
C 0.918 3.125 -2.525
H -1.086 5.658 -0.049
O -0.274 -6.044 -1.333
O 1.528 -1.900 -0.393

Bonds of each atom but hydrogen, with their lengths:
O4: H2 1.815, P13 2.970
C5: C10 2.877, H17 2.060, C23 2.866, O27 2.748
C6: C7 2.879, C10 2.896, C14 2.889, H19 2.068
C7: C6 2.879, O12 2.564, O16 2.265
C10: H1 2.065, C5 2.877, C6 2.896, H8 2.056
O12: C7 2.564, H22 1.833
P13: O4 2.970, O15 2.757, O26 2.967, O27 2.985
C14: C6 2.889, H9 2.055, C24 2.885, H25 2.066
O15: P13 2.757
O16: C7 2.265
C23: H3 2.066, C5 2.866, H21 2.059, C24 2.884
C24: C14 2.885, H18 2.060, H20 2.060, C23 2.884
O26: H11 1.828, P13 2.967
O27: C5 2.748, P13 2.985

Double bonds: C7=O16, P13=O15

C5 [C@H]: H17, O27, C10 anticlockwise seen from C23

SMILES: O=C(O)[C@@H]1CCC[C@H](OP(=O)(O)O)C1

Atoms in the order of the SMILES: O16, C7, O12, C6, C14, C24, C23, C5, O27, P13, O15, O26, O4, C10

---

14
C3H7BO3
H 4.650 2.045 -2.712
H -4.438 -1.914 4.642
O -0.643 -3.496 2.700
H 2.621 3.900 -0.765
O -4.115 -0.776 3.266
H 0.814 -3.685 1.608
C 1.504 0.060 -1.133
C -1.250 0.192 -0.422
H 1.625 3.069 -3.811
H -1.891 2.141 -0.253
O 2.714 -1.883 -0.879
H -2.291 -0.607 -2.027
B -2.001 -1.455 1.968
C 2.701 2.407 -2.184

Bonds of each atom but hydrogen, with their lengths:
O3: H6 1.831, B13 2.558
O5: H2 1.815, B13 2.572
C7: C8 2.847, O11 2.303, C14 2.837
C8: C7 2.847, H10 2.059, H12 2.073, B13 2.998
O11: C7 2.303
B13: O3 2.558, O5 2.572, C8 2.998
C14: H1 2.051, H4 2.061, C7 2.837, H9 2.060

Double bond: C7=O11

SMILES: CC(=O)CB(O)O

Atoms in the order of the SMILES: C14, C7, O11, C8, B13, O3, O5